## Proton affinities, computed (gas phase, 298.15 K, ±0.02 eV)

### CCNC(=O)CC

ion formed	atom	proton affinity (eV)
CCNC(=[OH+])CC	O	9.378

### CCNC(=O)CC(=O)OC

ion formed	atom	proton affinity (eV)
CCNC(=[OH+])CC(=O)OC	O	9.564

### CCNC(=O)CC(C)(C)C

ion formed	atom	proton affinity (eV)
CCNC(=[OH+])CC(C)(C)C	O	9.509

### CCNC(=O)CC(C)=O

ion formed	atom	proton affinity (eV)
CCNC(=[OH+])CC(C)=O	O	9.545

### CCNC(=O)CC(F)(F)F

ion formed	atom	proton affinity (eV)
CCNC(=[OH+])CC(F)(F)F	O	8.973

### CCNC(=O)CC1CC1

ion formed	atom	proton affinity (eV)
CCNC(=[OH+])CC1CC1	O	9.550

### CCNC(=O)CCO

ion formed	atom	proton affinity (eV)
CCNC(=[OH+])CCO	O	9.621

### CCNC(=O)CCc1ccccc1

ion formed	atom	proton affinity (eV)
CCNC(=[OH+])CCc1ccccc1	O	9.602

### CCNC(=O)CN=[N+]=[N-]

ion formed	atom	proton affinity (eV)
CCNC(=[OH+])CN=[N+]=[N-]	O	9.166

### CCNC(=O)CO

ion formed	atom	proton affinity (eV)
CCNC(=[OH+])CO	O	9.284

### CCNC(=O)CP(=O)(O)O

ion formed	atom	proton affinity (eV)
CCNC(=[OH+])CP(=O)(O)O	O	9.452
CCNC(=O)CP(O)(O)=[OH+]	O	9.230

### CCNC(=O)CP(C)(C)=O

ion formed	atom	proton affinity (eV)
CCNC(=O)CP(C)(C)=[OH+]	O	9.817
CCNC(=[OH+])CP(C)(C)=O	O	9.768